Proton affinities, computed (gas phase, 298.15 K, from a machine-learned potential, ±0.7 kcal/mol)

CCc1c(C#N)cnc2nc(CSc3ccc(C)[nH]3)oc12:

| ion formed | atom | proton affinity (kcal/mol) |
| --- | --- | --- |
| CCc1c(C#N)c[nH+]c2nc(CSc3ccc(C)[nH]3)oc12 | N | 218.6 |
| CCc1c(C#N)cnc2[nH+]c(CSc3ccc(C)[nH]3)oc12 | N | 216.5 |
| CCc1c(C#N)cnc2nc(C[SH+]c3ccc(C)[nH]3)oc12 | S | 199.3 |
| CCc1c(C#[NH+])cnc2nc(CSc3ccc(C)[nH]3)oc12 | N | 194.0 |

CCc1c(C(=O)Nc2c[nH]c(C(C)=O)n2)cccc1C(C)(C)C:

| ion formed | atom | proton affinity (kcal/mol) |
| --- | --- | --- |
| CCc1c(C(=O)Nc2c[nH]c(C(C)=O)[nH+]2)cccc1C(C)(C)C | N | 226.4 |
| CCc1c(C(=[OH+])Nc2c[nH]c(C(C)=O)n2)cccc1C(C)(C)C | O | 223.4 |
| CCc1c(C(=O)Nc2c[nH]c(C(C)=[OH+])n2)cccc1C(C)(C)C | O | 212.4 |

CCc1c(C(F)(F)F)cc2n[nH]nc2c1CCc1ccccc1:

| ion formed | atom | proton affinity (kcal/mol) |
| --- | --- | --- |
| CCc1c(C(F)(F)F)cc2n[nH][nH+]c2c1CCc1ccccc1 | N | 213.6 |
| CCc1c(C(F)(F)F)cc2[nH+][nH]nc2c1CCc1ccccc1 | N | 206.3 |

CCc1c(C)nc(C(F)F)c2c(P(C)C)c3c(cc12)CC(Cl)CC3:

| ion formed | atom | proton affinity (kcal/mol) |
| --- | --- | --- |
| CCc1c(C)nc(C(F)F)c2c([PH+](C)C)c3c(cc12)CC(Cl)CC3 | P | 238.4 |
| CCc1c(C)[nH+]c(C(F)F)c2c(P(C)C)c3c(cc12)CC(Cl)CC3 | N | 238.1 |

CCc1c(CC(=O)n2cncn2)ncnc1SC:

| ion formed | atom | proton affinity (kcal/mol) |
| --- | --- | --- |
| CCc1c(SC)nc[nH+]c1CC(=O)n1cncn1 | N | 228.1 |
| CCc1c(CC(=O)n2cncn2)nc[nH+]c1SC | N | 218.6 |
| CCc1c(CC(=O)n2c[nH+]cn2)ncnc1SC | N | 216.8 |
| CCc1c(CC(=O)n2cncn2)ncnc1[SH+]C | S | 192.9 |

CCc1c(CCO)ncc(C#CO)c1C(=O)OC:

| ion formed | atom | proton affinity (kcal/mol) |
| --- | --- | --- |
| CCc1c(CCO)[nH+]cc(C#CO)c1C(=O)OC | N | 235.1 |
| CCc1c(CCO)ncc(C#CO)c1C(=[OH+])OC | O | 208.7 |
| CCc1c(CCO)ncc(C#CO)c1C(=O)[OH+]C | O | 188.4 |